**Computed enthalpies of homolysis (gas phase, 298.15 K, ±0.6 kcal/mol)**

O=C(O)c1ccncc1Cc1ccccc1:

bond: radicals formed; enthalpy of homolysis (kcal/mol)
C-H: O=C(O)c1ccncc1[CH]c1ccccc1 + [H]; 84.1
C-C: [CH2]c1cnccc1C(=O)O + [c]1ccccc1; 90.4
C-C: O=C(O)c1[c]cncc1 + [CH2]c1ccccc1; 91.4
C-C: O=[C]O + [c]1ccncc1Cc1ccccc1; 103.7
C-H: O=C(O)c1ccn[c]c1Cc1ccccc1 + [H]; 107.6
C-H: O=C(O)c1c[c]ncc1Cc1ccccc1 + [H]; 108.0
C-O: O=[C]c1ccncc1Cc1ccccc1 + [OH]; 108.8
O-H: [O]C(=O)c1ccncc1Cc1ccccc1 + [H]; 109.6
C-H: O=C(O)c1ccncc1Cc1c[c]ccc1 + [H]; 112.5
C-H: O=C(O)c1ccncc1Cc1[c]cccc1 + [H]; 112.6
C-H: O=C(O)c1ccncc1Cc1cc[c]cc1 + [H]; 112.9
C-H: O=C(O)c1[c]cncc1Cc1ccccc1 + [H]; 113.9

O=C(O)c1ccncc1F:

C-C: O=[C]O + Fc1[c]ccnc1; 103.5
C-H: O=C(O)c1ccn[c]c1F + [H]; 108.5
C-O: O=[C]c1ccncc1F + [OH]; 109.0
C-H: O=C(O)c1c[c]ncc1F + [H]; 109.3
O-H: [O]C(=O)c1ccncc1F + [H]; 110.2
C-H: O=C(O)c1[c]cncc1F + [H]; 114.8
C-F: O=C(O)c1[c]cncc1 + [F]; 123.1